Reaction enthalpies from bond strengths, computed (isolated molecules, 298.15 K, bond dissociation enthalpies in kJ/mol, machine-learned potential, ±2 kJ/mol)

C=Cc1cnc(C(C)(C)C)cn1 + bromine, BrBr -> C=Cc1cnc(Br)cn1 + CC(C)(C)Br: ΔH -23.7 kJ/mol
  broken: C-C in C=Cc1cnc(C(C)(C)C)cn1 405.3, Br-Br in bromine, BrBr 192.5
  formed: C-Br in C=Cc1cnc(Br)cn1 324.2, C-Br in CC(C)(C)Br 297.3

C=Cc1cnc(C(F)(F)F)cn1 + water, O -> OC(F)(F)F + C=Cc1cnccn1: ΔH -0.9 kJ/mol
  broken: C-C in C=Cc1cnc(C(F)(F)F)cn1 433.9, O-H in water, O 496.4
  formed: C-O in OC(F)(F)F 479.6, C-H in C=Cc1cnccn1 451.6

C=Cc1cnc(C(N)=O)cn1 + hydrogen peroxide, OO -> water, O + C=C(O)c1cnc(C(N)=O)cn1: ΔH -296.2 kJ/mol
  broken: H-C in C=Cc1cnc(C(N)=O)cn1 439.3, O-O in hydrogen peroxide, OO 209.5
  formed: H-O in water, O 496.4, C-O in C=C(O)c1cnc(C(N)=O)cn1 448.6

C=Cc1cnc(CN)cn1 + methane, C -> propene, C=CC + NCc1cnccn1: ΔH 37.2 kJ/mol
  broken: C-C in C=Cc1cnc(CN)cn1 470.8, C-H in methane, C 438.0
  formed: C-C in propene, C=CC 423.0, C-H in NCc1cnccn1 448.6